Computed bond dissociation enthalpy by substituent (gas phase, 298.15 K, machine-learned potential, ±0.5 kcal/mol):

substituent: molecule; product; bond dissociation enthalpy (kcal/mol)
- nitro: CSc1cccc2cc([N+](=O)[O-])[nH]c12; CSc1[c]ccc2cc([N+](=O)[O-])[nH]c12 + [H]; 113.1
- H: CSc1cccc2cc[nH]c12; CSc1[c]ccc2cc[nH]c12 + [H]; 113.7
- vinyl: C=Cc1cc2cccc(SC)c2[nH]1; C=Cc1cc2cc[c]c(SC)c2[nH]1 + [H]; 113.7
- ethyl: CCc1cc2cccc(SC)c2[nH]1; CCc1cc2cc[c]c(SC)c2[nH]1 + [H]; 113.7
- carboxy: CSc1cccc2cc(C(=O)O)[nH]c12; CSc1[c]ccc2cc(C(=O)O)[nH]c12 + [H]; 113.7
- ethynyl: C#Cc1cc2cccc(SC)c2[nH]1; C#Cc1cc2cc[c]c(SC)c2[nH]1 + [H]; 113.8
- bromo: CSc1cccc2cc(Br)[nH]c12; CSc1[c]ccc2cc(Br)[nH]c12 + [H]; 113.8
- methoxy: COc1cc2cccc(SC)c2[nH]1; COc1cc2cc[c]c(SC)c2[nH]1 + [H]; 113.8
- amino: CSc1cccc2cc(N)[nH]c12; CSc1[c]ccc2cc(N)[nH]c12 + [H]; 113.8
- chloro: CSc1cccc2cc(Cl)[nH]c12; CSc1[c]ccc2cc(Cl)[nH]c12 + [H]; 113.8
- acetamido: CSc1cccc2cc(NC(C)=O)[nH]c12; CSc1[c]ccc2cc(NC(C)=O)[nH]c12 + [H]; 113.9
- hydroxy: CSc1cccc2cc(O)[nH]c12; CSc1[c]ccc2cc(O)[nH]c12 + [H]; 113.9